Bonds broken and formed (computed, isolated molecules, 298.15 K, bond dissociation enthalpies in kJ/mol, ±1.9 kJ/mol):

C=Cc1nnco1 + Br (hydrogen bromide) -> C=CBr + c1nnco1
Broken: C-C in C=Cc1nnco1 534.5, Br-H in Br (hydrogen bromide) 364.7
Formed: C-Br in C=CBr 333.9, C-H in c1nnco1 507.6
ΔH = 899.2 - 841.5 = 57.7 kJ/mol